Computed geometry (gas phase, Å, at the energy minimum)

19
C6H5FN2O4S
O -0.757 -1.487 -1.590
C 1.691 1.077 1.282
O -0.590 -0.575 1.871
C 2.705 2.276 -0.306
F 3.681 3.088 -0.675
C -2.509 -1.988 0.254
H -3.384 -2.076 -0.397
C -0.369 -0.214 0.748
C 1.764 1.890 -1.267
N 0.777 1.082 -0.927
C 0.744 0.677 0.348
N 2.694 1.894 0.943
O -1.809 -3.175 0.438
H -2.799 -1.588 1.220
H -1.451 -3.440 -0.415
H 1.825 2.242 -2.286
S -1.509 -0.766 -0.602
O -2.344 0.346 -0.943
H 1.641 0.738 2.307
SMILES: O=C(c1cnc(F)cn1)S(=O)(=O)CO

22
C9H6N6O
C 0.657 0.100 -1.382
N 0.281 2.919 1.001
H -0.182 3.608 3.719
C -1.129 -2.880 -1.553
O 1.345 0.635 -2.220
N -0.366 1.626 4.217
C 0.421 -1.903 -2.779
N -0.851 -1.764 -0.910
H -1.874 -3.547 -1.154
N -0.298 0.521 3.555
C 0.450 2.150 -0.064
C 0.114 0.039 1.104
N -0.167 2.667 3.369
C -0.047 0.831 2.237
H -0.377 -3.829 -3.444
H 0.043 -1.036 1.139
C 0.368 0.732 -0.071
C 0.041 2.218 2.111
H 0.663 2.651 -0.997
H 1.156 -1.549 -3.477
C -0.357 -3.023 -2.735
N 0.111 -1.167 -1.666
SMILES: O=C(c1cnc2[nH]nnc2c1)n1cccn1